Enthalpies of homolysis of CSCC(C)C=O (computed, gas phase, 298.15 K, ±0.4 kcal/mol)

{"bond": "C-S", "radicals_formed": "[CH3] (methyl radical) + CC(C=O)C[S]", "enthalpy_of_homolysis_kcal_per_mol": 73.2}
{"bond": "C-S", "radicals_formed": "C[S] + [CH2]C(C)C=O", "enthalpy_of_homolysis_kcal_per_mol": 72.7}
{"bond": "C-C", "radicals_formed": "[CH2]SC + C[CH]C=O", "enthalpy_of_homolysis_kcal_per_mol": 70.6}
{"bond": "C-C", "radicals_formed": "CSC[CH]C=O + [CH3] (methyl radical)", "enthalpy_of_homolysis_kcal_per_mol": 79.7}
{"bond": "C-C", "radicals_formed": "C[CH]CSC + [CH]=O (formyl radical)", "enthalpy_of_homolysis_kcal_per_mol": 80.3}
{"bond": "C-H", "radicals_formed": "[CH2]SCC(C)C=O + [H] (hydrogen atom)", "enthalpy_of_homolysis_kcal_per_mol": 94.0}
{"bond": "C-H", "radicals_formed": "CS[CH]C(C)C=O + [H] (hydrogen atom)", "enthalpy_of_homolysis_kcal_per_mol": 91.5}
{"bond": "C-H", "radicals_formed": "CSC[C](C)C=O + [H] (hydrogen atom)", "enthalpy_of_homolysis_kcal_per_mol": 84.2}
{"bond": "C-H", "radicals_formed": "[CH2]C(C=O)CSC + [H] (hydrogen atom)", "enthalpy_of_homolysis_kcal_per_mol": 101.9}
{"bond": "C-H", "radicals_formed": "CSCC(C)[C]=O + [H] (hydrogen atom)", "enthalpy_of_homolysis_kcal_per_mol": 89.0}